Computed conformers (isolated molecules, atoms numbered as in the SMILES, hydrogens last, machine-learned potential, ±0.004 eV):

**CCC[C@@H](C#N)C=O**

conformer: shape | relative energy (eV)
1: C1-C2-C3-C4 -180°; C2-C3-C4-C5 -56°; C3-C4-C7-O8 19° | 0.000
2: C1-C2-C3-C4 179°; C2-C3-C4-C5 62°; C3-C4-C7-O8 12° | 0.002
3: C1-C2-C3-C4 61°; C2-C3-C4-C5 58°; C3-C4-C7-O8 15° | 0.015
4: C1-C2-C3-C4 179°; C2-C3-C4-C5 163°; C3-C4-C7-O8 2° | 0.029
5: C1-C2-C3-C4 -61°; C2-C3-C4-C5 178°; C3-C4-C7-O8 102° | 0.035

**CCC[C@@H](C=O)C1CC1**

1: C1-C2-C3-C4 177°; C2-C3-C4-C5 -72°; C3-C4-C5-O6 -8°; C3-C4-C7-C8 149° | 0.000
2: C1-C2-C3-C4 61°; C2-C3-C4-C5 61°; C3-C4-C5-O6 -119°; C3-C4-C7-C8 89° | 0.001
3: C1-C2-C3-C4 -65°; C2-C3-C4-C5 173°; C3-C4-C5-O6 0°; C3-C4-C7-C8 91° | 0.010
4: C1-C2-C3-C4 -60°; C2-C3-C4-C5 87°; C3-C4-C5-O6 17°; C3-C4-C7-C8 84° | 0.043
5: C1-C2-C3-C4 175°; C2-C3-C4-C5 61°; C3-C4-C5-O6 103°; C3-C4-C7-C8 82° | 0.048

**CCC[C@@H](C=O)[C@H]1CO1**

1: C1-C2-C3-C4 179°; C2-C3-C4-C5 71°; C3-C4-C5-O6 8°; C3-C4-C7-C8 95° | 0.000
2: C1-C2-C3-C4 -178°; C2-C3-C4-C5 173°; C3-C4-C5-O6 -3°; C3-C4-C7-C8 99° | 0.000
3: C1-C2-C3-C4 -65°; C2-C3-C4-C5 174°; C3-C4-C5-O6 -4°; C3-C4-C7-C8 100° | 0.017
4: C1-C2-C3-C4 175°; C2-C3-C4-C5 -71°; C3-C4-C5-O6 -11°; C3-C4-C7-C8 91° | 0.025
5: C1-C2-C3-C4 64°; C2-C3-C4-C5 69°; C3-C4-C5-O6 8°; C3-C4-C7-C8 96° | 0.028